Calculated torsional profiles (isolated molecules, the rest relaxed at each angle, atoms numbered as in the SMILES, hydrogens last, ±0.004 eV)

C=C(C)/C=C/C=N:

C1-C2-C4-C5 angle (degrees): relative energy (eV)
-150: 0.078
-120: 0.241
-90: 0.267
-60: 0.176
-30: 0.138
0: 0.157
30: 0.138
60: 0.176
90: 0.267
120: 0.241
150: 0.078
180: 0.000

C#CCC(C)C:

C2-C3-C4-C5 angle (degrees): relative energy (eV)
-150: 0.061
-120: 0.159
-90: 0.076
-60: 0.000
-30: 0.097
0: 0.207
30: 0.097
60: 0.000
90: 0.076
120: 0.159
150: 0.061
180: 0.002

CC(C)(C)/C=C/CBr:

C5-C6-C7-Br8 angle (degrees): relative energy (eV)
-150: 0.072
-120: 0.000
-90: 0.033
-60: 0.114
-30: 0.097
0: 0.066
30: 0.097
60: 0.114
90: 0.033
120: 0.000
150: 0.072
180: 0.151